# Calculated reaction enthalpies from bond strengths (isolated molecules, 298.15 K, bond dissociation enthalpies in kcal/mol, machine-learned potential, ±0.5 kcal/mol)

CN1CCC(C(N)=O)C1 + C (methane) → CC1CCN(C)C1 + NC=O (formamide)
Broken: C-C in CN1CCC(C(N)=O)C1 87.2, C-H in C (methane) 104.7
Formed: C-C in CC1CCN(C)C1 87.3, C-H in NC=O (formamide) 93.8
ΔH = 191.9 - 181.1 = 10.8 kcal/mol